Distorted molecules: computed positions (pm) and forces (nN, ±0.014); atoms in the order of the SMILES, hydrogens last

**CC(C)[C@H]1C=CCC[C@@H]1CO**

Energy above the relaxed shape: 538 zJ

atom x y z Fx Fy Fz
C1 146.6 -188.2 145.3 1.068 -6.552 -2.666
C2 97.3 -130.9 9.9 -2.580 -1.462 -0.244
C3 209.2 -80.2 -76.2 6.536 -1.012 4.887
C4 -9.5 -22.2 33.8 1.385 -1.089 8.267
C5 61.7 88.2 129.7 -4.896 4.336 -5.657
C6 35.7 221.2 109.7 -4.062 -3.516 -7.035
C7 -70.2 268.3 -15.1 -1.039 -1.752 8.486
C8 -159.0 150.4 -43.6 -1.011 0.963 -1.117
C9 -75.8 34.3 -91.3 -5.862 -5.212 8.592
C10 -171.8 -80.4 -135.6 1.533 -4.423 -2.129
O11 -281.0 -131.8 -40.9 3.928 2.650 -3.029
H12 220.3 -275.8 122.3 -2.114 1.680 -0.099
H13 211.9 -137.2 206.5 1.674 3.673 1.615
H14 75.7 -238.2 214.0 -0.467 0.972 -1.258
H15 42.0 -213.9 -46.0 1.456 1.264 1.381
H16 288.2 -158.7 -97.1 -1.484 0.614 0.852
H17 195.6 -43.7 -171.3 -1.957 1.842 -3.173
H18 270.7 -2.7 -14.5 -1.803 -1.551 -1.874
H19 -84.9 -76.8 113.5 1.978 2.233 -3.678
H20 131.1 76.8 204.3 2.434 -2.334 2.639
H21 85.0 303.8 146.1 1.846 2.192 2.374
H22 -134.0 347.2 32.7 1.256 -0.411 -1.181
H23 -24.6 298.0 -102.0 2.319 1.745 -2.849
H24 -228.8 170.3 -126.5 -0.192 0.695 0.611
H25 -219.0 129.7 50.1 1.109 -0.435 -1.751
H26 4.9 45.4 -150.7 3.005 1.792 -4.654
H27 -210.0 -52.9 -234.8 -1.251 0.135 0.679
H28 -108.7 -176.6 -164.4 -2.134 2.935 1.561
H29 -322.7 -49.1 -16.5 -0.675 0.024 0.449

**C/N=C(\Cc1ccc(F)cc1)c1cccs1**

Energy above the relaxed shape: 1080 zJ

atom x y z Fx Fy Fz
C1 -102.8 185.8 -243.6 -11.880 6.601 -0.954
N2 -76.6 51.4 -244.5 7.756 -3.229 2.764
C3 28.6 23.3 -162.9 -6.284 2.854 2.996
C4 70.4 120.4 -43.1 -2.095 -11.780 1.574
C5 3.3 90.0 99.8 -11.657 -2.122 -18.338
C6 -140.8 51.3 107.6 6.793 0.659 -13.032
C7 -197.5 35.6 223.6 -17.361 -6.159 -15.836
C8 -135.2 60.0 323.1 11.877 2.126 22.590
F9 -200.2 37.9 447.1 1.178 0.734 -1.987
C10 1.2 83.6 329.8 1.194 3.200 -1.865
C11 70.8 113.0 198.1 1.984 -0.425 19.784
C12 62.8 -112.0 -141.5 0.165 -4.699 -1.665
C13 136.8 -189.1 -47.0 -0.004 11.411 -0.523
C14 170.6 -305.9 -99.2 5.475 -9.029 6.057
C15 111.3 -343.1 -214.0 -0.494 -3.709 -1.394
S16 18.8 -221.3 -273.2 -1.398 3.257 -0.560
H17 -149.3 233.2 -145.1 2.482 -1.679 -2.163
H18 -49.8 263.5 -296.6 2.003 -0.500 0.120
H19 -209.1 198.5 -307.0 3.732 -0.553 1.934
H20 168.9 92.0 -28.3 3.535 0.132 0.564
H21 61.5 211.6 -70.5 -0.900 9.744 -2.442
H22 -183.1 28.4 -7.8 0.949 0.801 5.875
H23 -301.3 -7.1 212.8 1.671 1.226 1.663
H24 47.8 108.3 426.6 -0.382 -0.645 -1.087
H25 166.6 143.8 209.7 4.447 1.305 -0.432
H26 193.1 -125.5 27.4 -1.292 -2.365 -0.508
H27 236.3 -373.3 -24.2 -2.352 1.716 -3.781
H28 100.6 -442.6 -260.2 0.860 1.125 0.647